## Computed enthalpies of isomers of C16H29NOS (gas phase, 298.15 K, from a machine-learned potential, ±1.2 kJ/mol)

isomer: ΔH relative to the lowest isomer listed (kJ/mol)
CO[C@@]12CCCC[C@@H]1C[C@H](NC[C@@H]1CCSC1)CC2: 0.0
CO[C@@]12CCCC[C@@H]1C[C@@H](NC[C@@H]1CCSC1)CC2: 1.2
CO[C@@]12CCCC[C@@H]1C[C@@H](NC[C@H]1CCSC1)CC2: 0.2
CO[C@@]12CCCC[C@@H]1C[C@H](NC[C@H]1CCSC1)CC2: 18.1